Calculated reaction energies (isolated molecules, 298.15 K, ±0.03 eV)

reaction: type | heat of reaction (eV) | ΔG (eV) | log10 K
- CC(CN)c1nncs1 + chlorine, ClCl -> NCC(CCl)c1nncs1 + hydrogen chloride, Cl: chlorination of a saturated carbon | -1.221 | -1.189 | 20.1
- CC(CN)c1nncs1 + chlorine, ClCl -> CC(CN)c1nnc(Cl)s1 + hydrogen chloride, Cl: chlorination of the aromatic ring | -1.132 | -1.116 | 18.9
- CC(CN)c1nncs1 + chlorine, ClCl -> CC(c1nncs1)C(N)Cl + hydrogen chloride, Cl: chlorination of a saturated carbon | -1.545 | -1.514 | 25.6
- CC(CN)c1nncs1 + methane, C -> CC(C)c1nncs1 + methylamine, CN: exchange of groups with methane | 0.231 | 0.125 | -2.1
- CC(CO)c1cnno1 -> CC(C=O)c1cnno1 + hydrogen, [H][H]: loss of hydrogen from the alcohol | 0.844 | 0.470 | -7.9
- CC(CO)c1cnno1 + chlorine, ClCl -> CC(CO)c1onnc1Cl + hydrogen chloride, Cl: chlorination of the aromatic ring | -1.063 | -1.021 | 17.3
- CC(CO)c1cnno1 + nitric acid, O[N+](=O)[O-] -> CC(CO)c1onnc1[N+](=O)[O-] + water, O: nitration of the aromatic ring with nitric acid | -0.996 | -0.905 | 15.3
- CC(CO)c1cnno1 + chlorine, ClCl -> CC(c1cnno1)C(O)Cl + hydrogen chloride, Cl: chlorination of a saturated carbon | -1.450 | -1.400 | 23.7
- CC(CO)n1cccn1 + nitric acid, O[N+](=O)[O-] -> CC(CO)n1ccc([N+](=O)[O-])n1 + water, O: nitration of the aromatic ring with nitric acid | -1.157 | -1.101 | 18.6
- CC(CO)n1cccn1 + chlorine, ClCl -> OCC(CCl)n1cccn1 + hydrogen chloride, Cl: chlorination of a saturated carbon | -1.215 | -1.192 | 20.1
- CC(CO)n1cccn1 + chlorine, ClCl -> CC(CO)n1ccc(Cl)n1 + hydrogen chloride, Cl: chlorination of the aromatic ring | -1.192 | -1.173 | 19.8
- CC(CO)n1cccn1 -> CC(C=O)n1cccn1 + hydrogen, [H][H]: loss of hydrogen from the alcohol | 0.941 | 0.527 | -8.9
- CC(F)(F)C1CCCC1 + chlorine, ClCl -> CC(F)(F)C1(Cl)CCCC1 + hydrogen chloride, Cl: chlorination of a saturated carbon | -1.335 | -1.287 | 21.8
- CC(F)(F)C1CCCC1 + chlorine, ClCl -> FC(F)(CCl)C1CCCC1 + hydrogen chloride, Cl: chlorination of a saturated carbon | -1.084 | -1.060 | 17.9
- CC(F)(F)C1CCCC1 + methane, C -> CC(F)F + methylcyclopentane, CC1CCCC1: exchange of groups with methane | 0.377 | 0.269 | -4.5
- CC(F)(F)c1cscn1 + methane, C -> ethane, CC + FC(F)c1cscn1: exchange of groups with methane | 0.438 | 0.381 | -6.4
- CC(F)(F)c1cscn1 + chlorine, ClCl -> CC(F)(F)c1csc(Cl)n1 + hydrogen chloride, Cl: chlorination of the aromatic ring | -1.138 | -1.114 | 18.8
- CC(F)(F)c1cscn1 + nitric acid, O[N+](=O)[O-] -> CC(F)(F)c1ncsc1[N+](=O)[O-] + water, O: nitration of the aromatic ring with nitric acid | -0.775 | -0.698 | 11.8
- CC(F)(F)c1cscn1 + nitric acid, O[N+](=O)[O-] -> CC(F)(F)c1csc([N+](=O)[O-])n1 + water, O: nitration of the aromatic ring with nitric acid | -1.023 | -0.965 | 16.3
- CC(F)Oc1csnn1 + nitric acid, O[N+](=O)[O-] -> CC(F)Oc1nnsc1[N+](=O)[O-] + water, O: nitration of the aromatic ring with nitric acid | -0.795 | -0.735 | 12.4
- CC(F)Oc1csnn1 + methane, C -> ethane, CC + FCOc1csnn1: exchange of groups with methane | 0.421 | 0.381 | -6.4
- CC(F)Oc1csnn1 + chlorine, ClCl -> CC(F)(Cl)Oc1csnn1 + hydrogen chloride, Cl: chlorination of a saturated carbon | -1.265 | -1.213 | 20.5
- CC(F)Oc1csnn1 + chlorine, ClCl -> FC(CCl)Oc1csnn1 + hydrogen chloride, Cl: chlorination of a saturated carbon | -1.072 | -1.041 | 17.6